Dissociation curves (calculated, gas phase, molecules kept rigid in the shapes that they have in contact, zero with the same shapes far apart, from a machine-learned potential, ±0.4 kJ/mol)

O=c1cccc[nH]1 and CS(C)(=O)=O, H···O:

distance (Å),interaction energy (kJ/mol)
1.44,-30
1.64,-59
1.84,-65
2.04,-62
2.24,-54
2.54,-43
2.84,-33
3.34,-22
3.84,-14
4.84,-7
5.84,-4
7.84,-2

N/N=C/CF and Cl, N···H:

distance (Å),interaction energy (kJ/mol)
1.43,-11
1.63,-27
1.83,-31
2.03,-29
2.23,-25
2.53,-19
2.83,-13
3.33,-7
3.83,-4
4.83,-2
5.83,-1
7.83,0

F[C@@H](Br)CCS and CCl, Br···Cl:

distance (Å),interaction energy (kJ/mol)
4.06,-13
4.26,-17
4.46,-18
4.66,-17
4.86,-16
5.16,-13
5.46,-10
5.96,-7
6.46,-4
7.46,-2
8.46,-1
10.46,0

CC(=O)O and CC(C)C, H···C:

distance (Å),interaction energy (kJ/mol)
2.15,-5
2.35,-10
2.55,-11
2.75,-11
2.95,-9
3.25,-7
3.55,-5
4.05,-3
4.55,-2
5.55,-1
6.55,0
8.55,0